Distorted molecules, calculated positions (Å) and forces (eV/Å, ±0.009). Atoms in the order of the SMILES, hydrogens last

**N#CC[C@@H]1C(=O)OC[C@@H]1c1ccc(F)cc1**

Energy above the relaxed shape: 0.593 eV

N1: at (1.660, -0.422, -3.289); force (0.835, -0.572, -0.532)
C2: at (0.726, 0.019, -2.791); force (-1.152, 1.135, 0.906)
C3: at (-0.424, 0.618, -2.072); force (0.102, -2.295, -0.551)
C4: at (-1.186, -0.504, -1.339); force (1.584, -0.673, -1.176)
C5: at (-2.403, 0.015, -0.716); force (-2.329, -0.199, 1.033)
O6: at (-3.146, 0.880, -1.085); force (0.505, 0.176, -0.123)
O7: at (-2.725, -0.753, 0.379); force (0.916, 0.502, -0.519)
C8: at (-1.662, -1.705, 0.569); force (-0.279, -0.460, 0.444)
C9: at (-0.421, -1.232, -0.175); force (-1.928, 0.975, -0.913)
C10: at (0.424, -0.288, 0.572); force (2.399, 0.489, 0.760)
C11: at (1.856, -0.283, 0.318); force (-3.507, 2.465, 2.906)
C12: at (2.658, 0.621, 1.029); force (1.793, -2.290, -2.269)
C13: at (2.110, 1.429, 1.929); force (-0.988, 2.444, 2.575)
F14: at (2.898, 2.294, 2.637); force (-0.114, -0.496, -0.499)
C15: at (0.757, 1.477, 2.236); force (-0.522, -0.762, -0.831)
C16: at (-0.093, 0.590, 1.543); force (-0.235, 0.678, 0.309)
H17: at (-0.106, 1.348, -1.384); force (0.583, 0.867, 0.781)
H18: at (-1.095, 1.064, -2.763); force (-0.522, 0.485, -0.709)
H19: at (-1.520, -1.290, -2.076); force (0.296, 0.758, 0.592)
H20: at (-1.491, -1.794, 1.628); force (-0.017, -0.087, 0.372)
H21: at (-2.028, -2.644, 0.174); force (0.096, -0.339, -0.048)
H22: at (0.135, -2.051, -0.560); force (0.526, -0.660, -0.255)
H23: at (2.203, -0.945, -0.361); force (1.394, -1.852, -2.034)
H24: at (3.745, 0.605, 0.864); force (-0.617, 0.195, 0.161)
H25: at (0.358, 2.188, 2.951); force (0.213, -0.160, -0.064)
H26: at (-1.181, 0.665, 1.772); force (0.966, -0.321, -0.318)

Bond to hydrogen, length, relaxed length, force on H away from its neighbour:
C3–H17 1.052 1.090 1.288
C3–H18 1.061 1.088 0.995
C4–H19 1.128 1.094 -1.003
C8–H20 1.076 1.086 0.370
C8–H21 1.082 1.090 0.279
C9–H22 1.062 1.088 0.877
C11–H23 1.010 1.082 3.061
C12–H24 1.100 1.080 -0.637
C15–H25 1.084 1.080 -0.225
C16–H26 1.114 1.082 -1.030

**C=C[C@@H](OC/C=C\F)N(C)C**

Energy above the relaxed shape: 0.393 eV

C1: at (1.243, 2.515, 0.238); force (0.010, 0.033, 0.011)
C2: at (0.470, 1.695, 0.945); force (-0.017, 0.297, -0.148)
C3: at (0.065, 0.313, 0.509); force (-1.246, 2.556, -2.341)
O4: at (0.546, 0.020, -0.804); force (-0.061, 0.120, -0.658)
C5: at (-0.343, 0.442, -1.830); force (0.123, -0.013, -0.008)
C6: at (-1.492, -0.507, -1.974); force (-0.015, 0.001, 0.004)
C7: at (-2.766, -0.192, -1.789); force (-0.012, -0.014, -0.009)
F8: at (-3.152, 1.053, -1.460); force (0.000, -0.005, 0.000)
N9: at (0.471, -0.594, 1.375); force (2.658, -5.555, 4.100)
C10: at (1.955, -0.787, 1.543); force (-0.773, 0.930, -0.512)
C11: at (-0.096, -1.972, 1.199); force (-0.283, 1.185, -0.409)
H12: at (1.491, 3.500, 0.607); force (0.013, -0.009, 0.004)
H13: at (1.647, 2.213, -0.718); force (-0.016, -0.002, 0.010)
H14: at (0.076, 1.999, 1.907); force (-0.006, -0.011, -0.008)
H15: at (-1.030, 0.262, 0.495); force (-0.149, 0.165, -0.186)
H16: at (-0.701, 1.455, -1.640); force (-0.008, 0.011, -0.003)
H17: at (0.247, 0.453, -2.745); force (-0.022, 0.015, -0.024)
H18: at (-1.275, -1.536, -2.225); force (-0.002, 0.008, 0.002)
H19: at (-3.603, -0.867, -1.881); force (0.006, 0.009, 0.001)
H20: at (2.198, -1.454, 2.368); force (-0.416, 0.033, 0.010)
H21: at (2.402, -1.186, 0.625); force (-0.039, 0.013, 0.063)
H22: at (2.390, 0.189, 1.744); force (0.152, -0.033, -0.003)
H23: at (0.150, -2.642, 2.022); force (0.166, 0.367, 0.097)
H24: at (-1.180, -1.869, 1.153); force (-0.053, -0.124, -0.047)
H25: at (0.254, -2.425, 0.264); force (-0.011, 0.022, 0.056)

Bond to hydrogen, length, relaxed length, force on H away from its neighbour:
C1–H12 1.081 1.081 -0.004
C1–H13 1.081 1.081 -0.014
C2–H14 1.083 1.083 -0.008
C3–H15 1.096 1.096 0.144
C5–H16 1.091 1.091 0.012
C5–H17 1.089 1.089 0.008
C6–H18 1.081 1.081 -0.008
C7–H19 1.079 1.079 -0.010
C10–H20 1.088 1.088 -0.106
C10–H21 1.096 1.096 -0.073
C10–H22 1.087 1.087 0.031
C11–H23 1.089 1.089 -0.115
C11–H24 1.090 1.090 0.043
C11–H25 1.096 1.096 -0.060

**O=C(/C=C/[N+](=O)[O-])CF**

Energy above the relaxed shape: 0.168 eV

O1: at (-0.289, -1.455, -1.468); force (0.269, 1.822, 0.727)
C2: at (-0.147, -0.272, -1.127); force (-0.398, -1.797, -0.864)
C3: at (0.013, 0.151, 0.295); force (0.022, 0.912, -0.923)
C4: at (0.007, -0.785, 1.218); force (0.129, -1.524, 0.597)
N5: at (0.206, -0.429, 2.612); force (0.649, 1.076, 1.335)
O6: at (0.368, 0.789, 2.908); force (-0.435, -2.281, -0.487)
O7: at (0.263, -1.375, 3.416); force (-0.181, 1.089, -0.865)
C8: at (-0.150, 0.771, -2.234); force (-0.509, 0.345, 1.055)
F9: at (-0.006, 2.034, -1.697); force (0.168, 0.215, 0.024)
H10: at (0.148, 1.207, 0.548); force (-0.125, -0.546, -0.113)
H11: at (-0.058, -1.883, 1.042); force (-0.070, 1.158, 0.195)
H12: at (0.675, 0.576, -2.885); force (0.399, -0.145, -0.548)
H13: at (-1.105, 0.767, -2.753); force (0.079, -0.324, -0.133)

Bond to hydrogen, length, relaxed length, force on H away from its neighbour:
C3–H10 1.094 1.078 -0.568
C4–H11 1.114 1.076 -1.168
C8–H12 1.069 1.089 0.668
C8–H13 1.087 1.088 -0.005

**CC#CC/N=C(\CN(C)C)OC**

Energy above the relaxed shape: 5.631 eV

C1: at (3.093, -1.099, -3.029); force (2.077, 5.627, -4.270)
C2: at (1.890, -1.196, -2.422); force (2.931, -0.304, -1.280)
C3: at (0.895, -1.214, -1.854); force (-8.919, -1.006, 5.912)
C4: at (-0.431, -1.454, -0.934); force (-0.703, 2.145, -5.372)
N5: at (-0.232, -1.583, 0.436); force (0.309, 1.901, 1.636)
C6: at (-0.078, -0.435, 1.048); force (2.510, -3.647, 1.391)
C7: at (0.019, 0.944, 0.544); force (4.319, -0.346, 2.965)
N8: at (-1.236, 1.205, 0.333); force (-7.218, 6.441, -5.906)
C9: at (-1.320, 2.704, -0.520); force (-0.918, -0.719, 6.071)
C10: at (-2.180, 1.330, 1.385); force (-0.286, 1.804, 0.939)
O11: at (0.255, -0.433, 2.348); force (0.784, -3.139, 1.357)
C12: at (0.479, -1.931, 2.963); force (-7.213, 1.975, -6.510)
H13: at (2.930, -0.321, -4.017); force (0.257, -1.424, 2.393)
H14: at (3.887, -0.565, -2.528); force (0.110, -0.305, 0.526)
H15: at (3.437, -1.837, -3.622); force (1.188, -3.226, -1.097)
H16: at (-0.992, -2.261, -1.455); force (0.831, -0.197, 0.896)
H17: at (-1.179, -0.577, -1.216); force (1.658, -1.193, 0.711)
H18: at (0.479, 1.647, 1.359); force (-0.032, -1.089, -1.174)
H19: at (0.618, 0.875, -0.339); force (0.431, 0.489, -0.731)
H20: at (-2.320, 3.062, -0.755); force (-0.010, -0.688, -0.049)
H21: at (-0.846, 3.496, 0.179); force (-0.662, -1.271, -0.809)
H22: at (-0.704, 2.571, -1.283); force (2.334, -0.564, -3.574)
H23: at (-1.795, 2.232, 2.121); force (-0.932, -2.334, -0.877)
H24: at (-3.177, 1.742, 0.935); force (1.706, -1.260, 0.990)
H25: at (-2.234, 0.290, 1.804); force (-0.566, 1.363, 0.493)
H26: at (0.593, -1.786, 3.902); force (1.340, 0.990, 5.937)
H27: at (-0.588, -2.407, 2.727); force (1.987, 1.016, 0.996)
H28: at (1.023, -2.546, 2.373); force (2.683, -1.039, -1.566)

Bond to hydrogen, length, relaxed length, force on H away from its neighbour:
C1–H13 1.268 1.088 -2.771
C1–H14 1.080 1.088 0.174
C1–H15 1.007 1.089 3.415
C4–H16 1.112 1.089 -0.696
C4–H17 1.187 1.092 -2.096
C7–H18 1.170 1.099 -1.484
C7–H19 1.069 1.091 0.814
C9–H20 1.088 1.089 -0.207
C9–H21 1.158 1.101 -1.629
C9–H22 0.990 1.089 4.284
C10–H23 1.226 1.102 -2.536
C10–H24 1.169 1.088 -2.280
C10–H25 1.123 1.088 -1.052
C12–H26 0.957 1.084 6.135
C12–H27 1.192 1.089 -2.382
C12–H28 1.011 1.088 2.989